Calculated effects of one substituent (gas phase, 298.15 K, from a machine-learned potential, ±1.8 kJ/mol)

**Bond dissociation enthalpy**

| substituent | molecule | product | bond dissociation enthalpy (kJ/mol) |
| --- | --- | --- | --- |
| mercapto | CCCCS | [CH2]C + [CH2]CS | 367.2 |
| formyl | CCCCC=O | [CH2]C + [CH2]CC=O | 370.1 |
| H | CCCC | [CH2]C + [CH2]C | 368.4 |
| methylsulfonyl | CCCCS(C)(=O)=O | [CH2]C + [CH2]CS(C)(=O)=O | 368.5 |
| cyclopropyl | CCCCC1CC1 | [CH2]C + [CH2]CC1CC1 | 370.1 |
| ethynyl | C#CCCCC | C#CC[CH2] + [CH2]C | 375.0 |
| acetamido | CCCCNC(C)=O | [CH2]C + [CH2]CNC(C)=O | 373.8 |
| isopropyl | CCCCC(C)C | [CH2]C + [CH2]CC(C)C | 369.2 |
| vinyl | C=CCCCC | [CH2]CC=C + [CH2]C | 371.2 |
| methoxy | CCCCOC | [CH2]C + [CH2]COC | 373.9 |
| carbamoyl | CCCCC(N)=O | [CH2]C + [CH2]CC(N)=O | 371.9 |
| carboxy | CCCCC(=O)O | [CH2]C + [CH2]CC(=O)O | 371.9 |

**Proton affinity**

| substituent | molecule | product | proton affinity (kJ/mol) |
| --- | --- | --- | --- |
| chloro | Clc1cc(C2CC2)no1 | Clc1cc(C2CC2)[nH+]o1 | 874.3 |
| cyclopropyl | c1c(C2CC2)noc1C1CC1 | c1c(C2CC2)[nH+]oc1C1CC1 | 921.2 |
| hydroxymethyl | OCc1cc(C2CC2)no1 | OCc1cc(C2CC2)[nH+]o1 | 899.8 |
| vinyl | C=Cc1cc(C2CC2)no1 | C=Cc1cc(C2CC2)[nH+]o1 | 905.3 |
| H | c1cc(C2CC2)no1 | c1cc(C2CC2)[nH+]o1 | 886.8 |
| acetyl | CC(=O)c1cc(C2CC2)no1 | CC(=O)c1cc(C2CC2)[nH+]o1 | 873.7 |
| trifluoromethyl | FC(F)(F)c1cc(C2CC2)no1 | FC(F)(F)c1cc(C2CC2)[nH+]o1 | 851.1 |
| methylsulfonyl | CS(=O)(=O)c1cc(C2CC2)no1 | CS(=O)(=O)c1cc(C2CC2)[nH+]o1 | 856.0 |
| 4-(trifluoromethyl)phenyl | FC(F)(F)c1ccc(-c2cc(C3CC3)no2)cc1 | FC(F)(F)c1ccc(-c2cc(C3CC3)[nH+]o2)cc1 | 891.2 |
| mercapto | Sc1cc(C2CC2)no1 | Sc1cc(C2CC2)[nH+]o1 | 894.5 |
| 2-oxopropyl | CC(=O)Cc1cc(C2CC2)no1 | CC(=O)Cc1cc(C2CC2)[nH+]o1 | 905.3 |
| acetoxy | CC(=O)Oc1cc(C2CC2)no1 | CC(=O)Oc1cc(C2CC2)[nH+]o1 | 905.5 |